**Geometry (calculated, isolated molecules, Å, at the energy minimum)**

**O=C1C[C@H](C2CC2)CN1O, C7H11NO2**

21
O=C1C[C@H](C2CC2)CN1O
C -0.16 1.29 0.56
H 0.88 1.62 0.67
H 1.77 -0.23 -0.89
H 1.25 0.61 -3.17
H -0.72 2.06 0.03
H -0.74 -1.97 0.97
H -0.52 0.68 -2.74
C 0.44 0.21 -2.59
C 0.44 -1.27 -2.30
N -0.76 1.01 1.84
H -0.51 -1.78 -2.27
C -0.14 -1.07 1.07
H 0.90 -1.39 1.21
O -0.75 2.01 2.81
C -0.53 -0.26 2.28
H 1.25 -1.86 -2.70
H -1.27 -0.18 -0.53
C -0.27 -0.09 -0.11
H -0.72 1.48 3.63
C 0.74 -0.29 -1.20
O -0.59 -0.57 3.45

Rotational constants (GHz): 3.316, 0.765, 0.646

**C=CO[C@H](/C=C/OC)C(F)(F)F, C7H9F3O2**

21
C=CO[C@H](/C=C/OC)C(F)(F)F
H 1.32 -0.04 4.05
C -2.03 -1.02 -0.94
C 1.35 1.37 -1.97
H 1.60 -0.39 -3.12
F -2.95 -0.57 -0.08
H 2.15 1.87 -2.48
H 0.84 1.90 -1.18
C 1.05 0.12 -2.34
F -2.57 -0.98 -2.16
O 0.07 -0.69 -1.87
H 1.79 -0.62 2.43
C -0.11 0.82 1.29
H 0.21 -1.07 3.11
C -0.77 -0.17 -0.86
F -1.80 -2.30 -0.65
H -1.08 0.85 -1.09
C 0.96 -0.28 3.05
H 0.25 -1.21 0.79
C -0.15 -0.25 0.50
O 0.40 0.91 2.53
H -0.52 1.77 0.98

Rotational constants (GHz): 1.068, 0.674, 0.483

**C=CO[C@H](/C=C\OC)C(F)(F)F, C7H9F3O2**

21
C=CO[C@H](/C=C\OC)C(F)(F)F
C 1.38 1.30 1.55
H 1.11 -1.68 -1.59
H 1.12 3.32 0.95
H 1.76 -3.16 0.11
C -0.78 0.92 -0.23
O 0.29 -1.71 0.31
O -0.23 2.20 -0.01
H 0.10 -3.68 -0.29
F -2.80 0.01 -0.98
C 0.80 2.29 0.87
F -2.91 1.90 0.05
C 0.04 0.10 -1.17
C -2.17 1.17 -0.79
H -0.92 0.39 0.72
H 0.28 0.54 -2.13
C 0.51 -1.11 -0.88
H 2.19 1.56 2.22
H 0.55 -3.39 1.40
F -2.12 1.81 -1.96
H 1.10 0.27 1.47
C 0.70 -3.07 0.38

Rotational constants (GHz): 1.151, 0.690, 0.508

**CC(=O)N[C@H]1[C@H](/N=C\c2ccc(S)cn2)C[C@H]1S, C12H15N3OS2**

33
CC(=O)N[C@H]1[C@H](/N=C\c2ccc(S)cn2)C[C@H]1S
C 0.94 -1.56 3.21
H 1.63 -1.02 3.85
H 0.22 -0.54 0.93
H -4.30 -1.60 0.26
C 0.32 2.25 -1.05
S -3.02 -1.62 0.66
C 2.83 0.36 -3.09
C -2.97 0.13 1.13
H 1.45 -1.86 2.30
H -3.65 0.81 -0.92
H 2.06 2.36 -3.04
H 0.75 3.23 -1.27
C 1.17 1.13 -1.52
C -3.05 1.11 -0.06
C -0.25 -0.67 2.94
H 3.49 0.53 -3.93
N -0.82 2.26 -0.49
N 1.13 -0.07 -0.92
C -1.49 0.59 1.28
H -1.48 1.45 1.94
H -3.61 0.31 1.99
C -1.52 1.04 -0.19
H 3.31 -3.13 -2.26
C 2.76 -0.89 -2.48
N -0.46 -0.34 1.64
H -1.24 0.20 -0.83
H 0.60 -2.44 3.75
C 1.90 -1.04 -1.39
S 3.78 -2.19 -3.08
C 2.03 1.38 -2.59
H 1.84 -2.00 -0.88
O -0.99 -0.28 3.83
H -3.35 2.11 0.27

Rotational constants (GHz): 0.496, 0.194, 0.173

**CC(=O)N[C@H]1[C@H](S)C[C@@H]1/N=C/c1ccc(S)cn1, C12H15N3OS2**

33
CC(=O)N[C@H]1[C@H](S)C[C@@H]1/N=C/c1ccc(S)cn1
H 0.14 3.37 3.21
H 4.69 -1.48 2.69
N -1.38 -1.59 -2.87
H 3.78 -2.47 1.56
H 0.12 0.97 2.17
H -2.94 0.32 -0.59
C -1.58 -0.72 -1.87
H 2.77 2.34 1.56
N -0.40 0.69 -0.33
H -4.95 -0.74 -1.63
C -3.76 -1.88 -3.02
C -0.36 -0.13 -1.30
H -0.06 3.10 0.66
H 1.72 0.85 -0.42
C 3.69 -1.72 2.34
H 0.58 -0.44 -1.77
C 0.85 1.20 0.16
C 0.93 2.71 0.44
H 1.43 3.34 -0.29
C -2.84 -0.39 -1.40
C -3.95 -0.98 -1.98
S -5.07 -2.71 -3.85
C 3.08 -0.48 1.73
H 3.10 -2.12 3.16
C -2.45 -2.15 -3.43
H -2.26 -2.84 -4.24
N 1.82 -0.17 2.14
H -6.06 -2.06 -3.23
H 1.40 -0.75 2.84
C 1.70 2.39 1.74
O 3.69 0.19 0.91
C 1.09 0.97 1.67
S 1.48 3.38 3.22

Rotational constants (GHz): 0.692, 0.118, 0.107

**CC(=O)N[C@H]1[C@H](S)C[C@@H]1/N=C\c1ccc(S)cn1, C12H15N3OS2**

33
CC(=O)N[C@H]1[C@H](S)C[C@@H]1/N=C\c1ccc(S)cn1
H -1.35 -1.62 2.83
S 0.94 -4.62 -2.45
H 0.24 4.80 0.15
C -0.22 1.92 0.63
H 2.98 0.50 -1.25
N 0.94 1.44 -0.07
H -2.58 2.52 1.58
C 0.59 -2.31 -1.08
H -1.43 0.35 -0.24
N 0.15 -1.48 -0.14
C -1.19 -1.09 1.89
C 0.27 -3.67 -1.14
H 4.01 1.56 -0.28
C -1.02 -3.32 0.84
H 0.34 -5.77 -2.11
H -1.13 2.84 -1.11
H 0.97 0.44 -0.23
H 0.04 2.27 1.64
C -2.34 2.15 0.58
C -0.56 -4.18 -0.14
N -1.51 0.14 1.87
C -1.40 0.94 0.68
C 3.18 1.54 -0.98
S -1.06 4.68 0.45
C 1.99 2.23 -0.35
H -0.83 -5.22 -0.13
C -1.16 2.95 -0.03
C -0.66 -1.97 0.81
H -3.25 2.05 -0.01
H 3.48 2.10 -1.87
H 1.24 -1.88 -1.83
H -1.65 -3.69 1.63
O 2.00 3.42 -0.11

Rotational constants (GHz): 0.592, 0.172, 0.144